Calculated heats of reaction (isolated molecules, 298.15 K, ±3 kJ/mol)

| reaction | heat of reaction (kJ/mol) | ΔG (kJ/mol) |
| --- | --- | --- |
| O=Cc1nc2ccc(S)cc2[nH]1 + methane, C ⇌ formaldehyde, C=O + Cc1nc2ccc(S)cc2[nH]1 | 44.2 | 36.2 |
| O=Cc1nc2ccc(S)cc2[nH]1 + methanol, CO ⇌ COC(O)c1nc2ccc(S)cc2[nH]1 | -41.3 | 11.7 |
| O=Cc1nc2ccc(S)cc2[nH]1 + chlorine, ClCl ⇌ O=Cc1nc2c(Cl)cc(S)cc2[nH]1 + hydrogen chloride, Cl | -115.5 | -113.6 |
| O=Cc1nc2ccc(S)cc2[nH]1 + water, O ⇌ OC(O)c1nc2ccc(S)cc2[nH]1 | -19.3 | 27.4 |
| O=Cc1nc2ccc(S)cc2[nH]1 + hydrogen cyanide, C#N ⇌ N#CC(O)c1nc2ccc(S)cc2[nH]1 | -38.5 | 7.5 |
| O=Cc1nc2ccc(S)cc2[nH]1 + nitric acid, O[N+](=O)[O-] ⇌ O=Cc1nc2ccc(S)c([N+](=O)[O-])c2[nH]1 + water, O | -119.7 | -108.8 |
| O=Cc1nc2ccc(S)cc2[nH]1 + hydrogen, [H][H] ⇌ OCc1nc2ccc(S)cc2[nH]1 | -65.0 | -30.0 |
| O=Cc1nc2ccc(S)cc2[nH]1 + hydroxylamine, NO ⇌ ON=Cc1nc2ccc(S)cc2[nH]1 + water, O | -58.9 | -51.0 |
| O=Cc1nc2ccccc2[nH]1 + chlorine, ClCl ⇌ O=Cc1nc2c(Cl)cccc2[nH]1 + hydrogen chloride, Cl | -116.6 | -114.7 |
| O=Cc1nc2ccccc2[nH]1 + water, O ⇌ OC(O)c1nc2ccccc2[nH]1 | -20.4 | 26.2 |
| O=Cc1nc2ccccc2[nH]1 + nitric acid, O[N+](=O)[O-] ⇌ O=Cc1nc2ccc([N+](=O)[O-])cc2[nH]1 + water, O | -124.8 | -119.1 |
| O=Cc1nc2ccccc2[nH]1 + methanol, CO ⇌ COC(O)c1nc2ccccc2[nH]1 | -41.7 | 10.5 |
| O=Cc1nc2ccccc2[nH]1 + chlorine, ClCl ⇌ O=Cc1nc2cc(Cl)ccc2[nH]1 + hydrogen chloride, Cl | -119.2 | -117.4 |
| O=Cc1nc2ccccc2[nH]1 + hydrogen cyanide, C#N ⇌ N#CC(O)c1nc2ccccc2[nH]1 | -39.8 | 5.7 |
| O=Cc1nc2ccccc2[nH]1 + hydroxylamine, NO ⇌ ON=Cc1nc2ccccc2[nH]1 + water, O | -58.8 | -51.8 |
| O=Cc1nc2ccccc2[nH]1 + hydrogen, [H][H] ⇌ OCc1nc2ccccc2[nH]1 | -65.1 | -30.7 |
| O=[N+]([O-])c1ccc2nc(-c3ccccc3)[nH]c2c1 + nitric acid, O[N+](=O)[O-] ⇌ O=[N+]([O-])c1cc2nc(-c3ccccc3)[nH]c2cc1[N+](=O)[O-] + water, O | -81.2 | -74.3 |
| O=[N+]([O-])c1ccc2nc(-c3ccccc3)[nH]c2c1 + chlorine, ClCl ⇌ O=[N+]([O-])c1ccc2nc(-c3ccccc3Cl)[nH]c2c1 + hydrogen chloride, Cl | -118.7 | -114.5 |
| O=[N+]([O-])c1ccc2nc(-c3ccccc3)[nH]c2c1 + 3 hydrogen, [H][H] ⇌ Nc1ccc2nc(-c3ccccc3)[nH]c2c1 + 2 water, O | -448.4 | -435.9 |
| O=[N+]([O-])c1ccc2nc(-c3ccccc3)[nH]c2c1 + nitric acid, O[N+](=O)[O-] ⇌ O=[N+]([O-])c1ccc(-c2nc3ccc([N+](=O)[O-])cc3[nH]2)cc1 + water, O | -121.6 | -115.1 |
| O=[N+]([O-])c1ccc2nc(-c3ccccc3)[nH]c2c1 + chlorine, ClCl ⇌ O=[N+]([O-])c1cc(Cl)c2nc(-c3ccccc3)[nH]c2c1 + hydrogen chloride, Cl | -113.9 | -111.5 |
| O=[N+]([O-])c1ccc2nc(C(F)(F)F)[nH]c2c1 + methane, C ⇌ Cc1nc2ccc([N+](=O)[O-])cc2[nH]1 + fluoroform, FC(F)F | -13.6 | -23.5 |
| O=[N+]([O-])c1ccc2nc(C(F)(F)F)[nH]c2c1 + chlorine, ClCl ⇌ O=[N+]([O-])c1cc(Cl)c2nc(C(F)(F)F)[nH]c2c1 + hydrogen chloride, Cl | -110.6 | -108.4 |
| O=[N+]([O-])c1ccc2nc(C(F)(F)F)[nH]c2c1 + chlorine, ClCl ⇌ O=[N+]([O-])c1ccc2nc(C(F)(F)F)[nH]c2c1Cl + hydrogen chloride, Cl | -93.5 | -91.1 |
| O=[N+]([O-])c1ccc2nc(C(F)(F)F)[nH]c2c1 + nitric acid, O[N+](=O)[O-] ⇌ O=[N+]([O-])c1ccc2nc(C(F)(F)F)[nH]c2c1[N+](=O)[O-] + water, O | -81.1 | -73.7 |
| O=[N+]([O-])c1ccc2nc(C(F)(F)F)[nH]c2c1 + nitric acid, O[N+](=O)[O-] ⇌ O=[N+]([O-])c1cc2nc(C(F)(F)F)[nH]c2cc1[N+](=O)[O-] + water, O | -75.9 | -69.4 |
| O=[N+]([O-])c1ccc2nc(C(F)(F)F)[nH]c2c1 + 3 hydrogen, [H][H] ⇌ Nc1ccc2nc(C(F)(F)F)[nH]c2c1 + 2 water, O | -457.9 | -445.1 |